Enthalpies of isomers, calculated (gas phase, 298.15 K, ±1 kJ/mol)

C11H16F2

isomer: enthalpy above the lowest of these (kJ/mol)
CC(C)(C)/C=C/C=C/C=C/C(F)F: 0
CC(C)(C)/C=C/C=C/C=C\C(F)F: 8
CC(C)(C)/C=C/C=C\C=C\C(F)F: 9
CC(C)(C)/C=C/C=C\C=C/C(F)F: 15

C12H20

C#C[C@@H]1CCC[C@H](C(C)(C)C)C1: 0
C#C[C@@H]1CCC[C@@H](C(C)(C)C)C1: 1

C17H28F2N2OS

CC(C)[C@@H]1CC(F)(F)S[C@@H](/N=C\[C@H]2CCCNC[C@@H]3CC[C@H]32)O1: 0
CC(C)[C@@H]1CC(F)(F)S[C@@H](/N=C\[C@@H]2CCCNC[C@H]3CC[C@H]32)O1: 3
CC(C)[C@@H]1CC(F)(F)S[C@@H](/N=C/[C@@H]2CCCNC[C@H]3CC[C@H]32)O1: 4

C18H24BrN3OS

N#Cc1cccc([C@@H](CO)[C@@H]2CC[C@H]3CCSC[C@@H]3C2(N)N)c1Br: 0
N#Cc1cccc([C@@H](CO)[C@@H]2CC[C@@H]3CCSC[C@H]3C2(N)N)c1Br: 3
N#Cc1cccc([C@@H](CO)[C@@H]2CC[C@H]3CCSC[C@H]3C2(N)N)c1Br: 7
N#Cc1cccc([C@@H](CO)[C@@H]2CC[C@@H]3CCSC[C@@H]3C2(N)N)c1Br: 12

C9H16O4S

CC(=O)O[C@H]1CC[C@H](S(C)(=O)=O)CC1: 0
CC(=O)O[C@H]1CC[C@@H](S(C)(=O)=O)CC1: 0

C7H13F2NOS

CO[C@@H]1CSC[C@@H]1N(C)C(F)F: 0
CO[C@@H]1CSC[C@H]1N(C)C(F)F: 1